Tautomeric equilibria, calculated (gas phase, 298.15 K, from a machine-learned potential, ±0.4 kcal/mol):

tautomer A: tautomer B | ΔH (A to B) (kcal/mol) | ΔG (A to B) (kcal/mol) | B at equilibrium (%)
N=C(O)C1C=CCC1: NC(=O)C1C=CCC1 | -11.0 | -11.3 | >99
NC(O)=C1C=CCC1: NC(=O)C1C=CCC1 | -19.4 | -18.7 | >99
N=C1CCCC1: NC1=CCCC1 | 2.6 | 2.5 | 2
OC(O)=C1C=CCC1: O=C(O)C1C=CCC1 | -21.6 | -20.4 | >99